Calculated bond dissociation enthalpy by substituent (gas phase, 298.15 K, ±0.5 kcal/mol)

substituent,molecule,product,bond dissociation enthalpy (kcal/mol)
4-aminophenyl,Nc1ccc(Cc2cccc(CCO)c2)cc1,Nc1ccc(Cc2[c]c(CCO)ccc2)cc1 + [H],111.8
carboxymethyl,O=C(O)CCc1cccc(CCO)c1,O=C(O)CCc1[c]c(CCO)ccc1 + [H],112.2
amino,NCc1cccc(CCO)c1,NCc1[c]c(CCO)ccc1 + [H],112.3
H,Cc1cccc(CCO)c1,Cc1[c]c(CCO)ccc1 + [H],112.5
2-thienyl,OCCc1cccc(Cc2cccs2)c1,OCCc1[c]c(Cc2cccs2)ccc1 + [H],112.6
isopropenyl,C=C(C)Cc1cccc(CCO)c1,C=C(C)Cc1[c]c(CCO)ccc1 + [H],112.7
fluoro,OCCc1cccc(CF)c1,OCCc1[c]c(CF)ccc1 + [H],112.8
hydroxy,OCCc1cccc(CO)c1,OCCc1[c]c(CO)ccc1 + [H],113.3
ethynyl,C#CCc1cccc(CCO)c1,C#CCc1[c]c(CCO)ccc1 + [H],113.3